# Calculated bond strengths (isolated molecules, 298.15 K, machine-learned potential, ±0.4 kcal/mol)

## Sc1ncccn1

bond,radicals formed,bond dissociation enthalpy (kcal/mol)
C-H,Sc1nc[c]cn1 + hydrogen atom ([H]),115.2
C-H,Sc1n[c]ccn1 + hydrogen atom ([H]),106.9
S-H,[S]c1ncccn1 + hydrogen atom ([H]),89.6
C-S,sulfanyl radical ([SH]) + [c]1ncccn1,87.1

## CSN1CCC(Br)C1

bond,radicals formed,bond dissociation enthalpy (kcal/mol)
C-H,CSN1CC[C](Br)C1 + hydrogen atom ([H]),97.5
C-H,CSN1C[CH]C(Br)C1 + hydrogen atom ([H]),96.7
C-H,[CH2]SN1CCC(Br)C1 + hydrogen atom ([H]),94.4
C-H,CSN1[CH]CC(Br)C1 + hydrogen atom ([H]),91.9
C-H,CSN1[CH]C(Br)CC1 + hydrogen atom ([H]),83.3
C-Br,CSN1C[CH]CC1 + bromine atom ([Br]),69.4
N-S,C[S] + BrC1CC[N]C1,59.0
C-S,methyl radical ([CH3]) + [S]N1CCC(Br)C1,57.1